Bond strengths (calculated, isolated molecules, 298.15 K, from a machine-learned potential, ±0.02 eV)

COCC=CC[N+](=O)[O-]

bond,radicals formed,bond dissociation enthalpy (eV)
C-N,[CH2]C=CCOC + O=[N+][O-],2.017
C-O,methoxy radical (C[O]) + [CH2]C=CC[N+](=O)[O-],3.063
C-H,CO[CH]C=CC[N+](=O)[O-] + hydrogen atom ([H]),3.467
C-H,COCC=C[CH][N+](=O)[O-] + hydrogen atom ([H]),3.613
C-O,methyl radical ([CH3]) + [O]CC=CC[N+](=O)[O-],3.658
C-H,[CH2]OCC=CC[N+](=O)[O-] + hydrogen atom ([H]),4.200
C-C,[CH2]OC + [CH]=CC[N+](=O)[O-],4.266
C-C,[CH]=CCOC + [CH2][N+](=O)[O-],4.396
C-H,COC[C]=CC[N+](=O)[O-] + hydrogen atom ([H]),4.757
C-H,COCC=[C]C[N+](=O)[O-] + hydrogen atom ([H]),4.828

COCC=COC(C)=O

bond,radicals formed,bond dissociation enthalpy (eV)
C-O,methoxy radical (C[O]) + [CH2]C=COC(C)=O,3.002
C-O,COCC=C[O] + acetyl radical (C[C]=O),3.241
C-H,CO[CH]C=COC(C)=O + hydrogen atom ([H]),3.504
C-O,methyl radical ([CH3]) + CC(=O)OC=CC[O],3.652
C-C,COCC=CO[C]=O + methyl radical ([CH3]),4.096
C-H,[CH2]OCC=COC(C)=O + hydrogen atom ([H]),4.187
C-H,[CH2]C(=O)OC=CCOC + hydrogen atom ([H]),4.262
C-C,[CH2]OC + [CH]=COC(C)=O,4.321
C-O,[CH]=CCOC + CC([O])=O,4.355
C-H,COC[C]=COC(C)=O + hydrogen atom ([H]),4.863
C-H,COCC=[C]OC(C)=O + hydrogen atom ([H]),4.884

COCC=CP(=O)(O)O

bond,radicals formed,bond dissociation enthalpy (eV)
C-O,methoxy radical (C[O]) + [CH2]C=CP(=O)(O)O,3.081
C-H,CO[CH]C=CP(=O)(O)O + hydrogen atom ([H]),3.445
C-O,methyl radical ([CH3]) + [O]CC=CP(=O)(O)O,3.660
C-H,[CH2]OCC=CP(=O)(O)O + hydrogen atom ([H]),4.208
C-C,[CH2]OC + [CH]=CP(=O)(O)O,4.268
C-P,[CH]=CCOC + O=[P](O)O,4.483
C-H,COCC=[C]P(=O)(O)O + hydrogen atom ([H]),4.662
C-H,COC[C]=CP(=O)(O)O + hydrogen atom ([H]),4.687
O-H,COCC=CP([O])(=O)O + hydrogen atom ([H]),4.972
O-P,COCC=C[P](=O)O + hydroxyl radical ([OH]),5.226

COCC=CS

bond,radicals formed,bond dissociation enthalpy (eV)
C-O,methoxy radical (C[O]) + [CH2]C=CS,2.945
C-H,CO[CH]C=CS + hydrogen atom ([H]),3.432
S-H,COCC=C[S] + hydrogen atom ([H]),3.469
C-O,methyl radical ([CH3]) + [O]CC=CS,3.655
C-S,[CH]=CCOC + sulfanyl radical ([SH]),3.773
C-H,[CH2]OCC=CS + hydrogen atom ([H]),4.186
C-C,[CH2]OC + [CH]=CS,4.223
C-H,COCC=[C]S + hydrogen atom ([H]),4.543
C-H,COC[C]=CS + hydrogen atom ([H]),4.686

COCC=CS(C)(=O)=O

bond,radicals formed,bond dissociation enthalpy (eV)
C-O,methoxy radical (C[O]) + [CH2]C=CS(C)(=O)=O,3.101
C-S,COCC=C[S](=O)=O + methyl radical ([CH3]),3.122
C-H,CO[CH]C=CS(C)(=O)=O + hydrogen atom ([H]),3.443
C-S,[CH]=CCOC + C[S](=O)=O,3.580
C-O,methyl radical ([CH3]) + CS(=O)(=O)C=CC[O],3.680
C-H,[CH2]OCC=CS(C)(=O)=O + hydrogen atom ([H]),4.207
C-C,[CH2]OC + [CH]=CS(C)(=O)=O,4.291
C-H,[CH2]S(=O)(=O)C=CCOC + hydrogen atom ([H]),4.523
C-H,COC[C]=CS(C)(=O)=O + hydrogen atom ([H]),4.786
C-H,COCC=[C]S(C)(=O)=O + hydrogen atom ([H]),4.913

COCC=CS(C)=O

bond,radicals formed,bond dissociation enthalpy (eV)
C-S,COCC=C[S]=O + methyl radical ([CH3]),2.217
C-S,[CH]=CCOC + C[S]=O,2.868
C-O,methoxy radical (C[O]) + [CH2]C=CS(C)=O,3.085
C-H,CO[CH]C=CS(C)=O + hydrogen atom ([H]),3.468
C-O,methyl radical ([CH3]) + CS(=O)C=CC[O],3.654
C-H,[CH2]OCC=CS(C)=O + hydrogen atom ([H]),4.194
C-C,[CH2]OC + [CH]=CS(C)=O,4.252
C-H,[CH2]S(=O)C=CCOC + hydrogen atom ([H]),4.431
C-H,COCC=[C]S(C)=O + hydrogen atom ([H]),4.761
C-H,COC[C]=CS(C)=O + hydrogen atom ([H]),4.767